**Calculated enthalpies of isomers of C9H15NO4Si (gas phase, 298.15 K, ±0.011 eV)**

isomer: ΔH relative to the lowest isomer listed (eV)
CC(=O)O[C@@H]1C(=O)NC(=O)[C@@H]1[Si](C)(C)C: 0.006
CC(=O)O[C@@H]1C(=O)NC(=O)[C@H]1[Si](C)(C)C: 0.000